Heats of reaction (computed, isolated molecules, 298.15 K, machine-learned potential, ±0.6 kcal/mol):

reaction: ΔH (kcal/mol) | Gibbs energy of reaction (kcal/mol)
Fc1coc(CCCl)n1 → C=Cc1nc(F)co1 + hydrogen chloride, Cl: 12.2 | 2.2
OCCc1nc(F)co1 → C=Cc1nc(F)co1 + water, O: 9.1 | -2.2
C=Cc1nc(OCCl)co1 + hydrogen chloride, Cl → C=Cc1nc(OC)co1 + chlorine, ClCl: 30.2 | 29.3
COc1coc(C(C)Cl)n1 → C=Cc1nc(OC)co1 + hydrogen chloride, Cl: 12.0 | 1.5
C=Cc1nc(S(C)=O)co1 + water, O → C=Cc1nc(SC)co1 + hydrogen peroxide, OO: 49.3 | 47.6
ethylene, C=C + CSc1coc(C)n1 → C=Cc1nc(SC)co1 + methane, C: -6.0 | -4.6
O=[N+]([O-])c1coc(CCO)n1 → C=Cc1nc([N+](=O)[O-])co1 + water, O: 9.3 | -2.0
CC(O)c1nc([N+](=O)[O-])co1 → C=Cc1nc([N+](=O)[O-])co1 + water, O: 8.7 | -2.1
CC(=O)Nc1coc(-c2ccccc2Cl)n1 + hydrogen chloride, Cl → CC(=O)Nc1coc(-c2ccccc2)n1 + chlorine, ClCl: 24.7 | 24.0
CC(=O)Nc1coc(-c2ccc([N+](=O)[O-])cc2)n1 + water, O → CC(=O)Nc1coc(-c2ccccc2)n1 + nitric acid, O[N+](=O)[O-]: 29.9 | 28.5
CC(=O)Nc1coc(Cl)n1 + hydrogen bromide, Br → CC(=O)Nc1coc(Br)n1 + hydrogen chloride, Cl: -0.5 | -0.5
acetic acid, CC(=O)O + Nc1coc(Br)n1 → CC(=O)Nc1coc(Br)n1 + water, O: -4.5 | -3.0
CC(=O)Nc1coc(C(C)CCl)n1 + hydrogen chloride, Cl → CC(=O)Nc1coc(C(C)C)n1 + chlorine, ClCl: 27.8 | 27.1
CC(C)c1nc(NC(=O)CCl)co1 + hydrogen chloride, Cl → CC(=O)Nc1coc(C(C)C)n1 + chlorine, ClCl: 26.6 | 25.5